**Bond dissociation enthalpies of N#CC(N)C(=O)OCC1CC1 (calculated, gas phase, 298.15 K, some bonds left out, machine-learned potential, ±2 kJ/mol)**

bond: radicals formed; bond dissociation enthalpy (kJ/mol)
C-C: [C]#N + N[CH]C(=O)OCC1CC1; 402.0
C-N: N#C[CH]C(=O)OCC1CC1 + [NH2]; 314.2
C-C: N#C[CH]N + O=[C]OCC1CC1; 305.5
C-O: N#CC(N)[C]=O + [O]CC1CC1; 424.1
C-C: [CH2]OC(=O)C(N)C#N + [CH]1CC1; 419.3
C-H: N#C[C](N)C(=O)OCC1CC1 + [H]; 311.1
N-H: N#CC([NH])C(=O)OCC1CC1 + [H]; 435.2
C-H: N#CC(N)C(=O)O[CH]C1CC1 + [H]; 409.0
C-H: N#CC(N)C(=O)OC[C]1CC1 + [H]; 450.2
C-H: N#CC(N)C(=O)OCC1[CH]C1 + [H]; 455.5